## Conformers (calculated, gas phase, atoms numbered as in the SMILES, hydrogens last, ±0.004 eV)

### CNC1(C[C@H]2CCCNC2)CCCCC1

conformer: shape, relative energy (eV)
1: C1-N2-C3-C4 70°; N2-C3-C4-C5 70°; C3-C4-C5-C6 172°; N2 on C3 axial; C4 on C3 equatorial; C4 on C5 equatorial, 0.000
2: C1-N2-C3-C4 65°; N2-C3-C4-C5 71°; C3-C4-C5-C6 170°; N2 on C3 equatorial; C4 on C3 axial; C4 on C5 equatorial, 0.049
3: C1-N2-C3-C4 78°; N2-C3-C4-C5 -159°; C3-C4-C5-C6 172°; N2 on C3 axial; C4 on C3 equatorial; C4 on C5 equatorial, 0.079
4: C1-N2-C3-C4 94°; N2-C3-C4-C5 -58°; C3-C4-C5-C6 92°; N2 on C3 equatorial; C4 on C3 axial; C4 on C5 equatorial, 0.162

### CN[C@]1(CC[C@H]2CS2)CC[C@@H](OC(F)(F)F)C[C@H]1C

1: C1-N2-C3-C4 -52°; N2-C3-C4-C5 -52°; C3-C4-C5-C6 174°; C4-C5-C6-C7 -153°; C10-C11-O12-C13 -135°; N2 on C3 axial; C4 on C3 equatorial; O12 on C11 axial; C19 on C18 axial, 0.000
2: C1-N2-C3-C4 -172°; N2-C3-C4-C5 -67°; C3-C4-C5-C6 174°; C4-C5-C6-C7 -37°; C10-C11-O12-C13 -128°; N2 on C3 equatorial; C4 on C3 axial; O12 on C11 equatorial; C19 on C18 equatorial, 0.048
3: C1-N2-C3-C4 178°; N2-C3-C4-C5 34°; C3-C4-C5-C6 174°; C4-C5-C6-C7 -153°; C10-C11-O12-C13 -103°; N2 on C3 equatorial; C4 on C3 axial; O12 on C11 equatorial; C19 on C18 equatorial, 0.083
4: C1-N2-C3-C4 -63°; N2-C3-C4-C5 -49°; C3-C4-C5-C6 178°; C4-C5-C6-C7 83°; C10-C11-O12-C13 -106°; N2 on C3 axial; C4 on C3 equatorial; O12 on C11 axial; C19 on C18 axial, 0.105
5: C1-N2-C3-C4 -65°; N2-C3-C4-C5 -50°; C3-C4-C5-C6 91°; C4-C5-C6-C7 79°; C10-C11-O12-C13 -138°; N2 on C3 axial; C4 on C3 equatorial; O12 on C11 axial; C19 on C18 axial, 0.128

### CN[C@]1(CC[C@@H]2CS2)CC[C@H](OC(F)(F)F)C[C@H]1C

1: C1-N2-C3-C4 67°; N2-C3-C4-C5 55°; C3-C4-C5-C6 169°; C4-C5-C6-C7 28°; C10-C11-O12-C13 171°; N2 on C3 axial; C4 on C3 equatorial; O12 on C11 equatorial; C19 on C18 axial, 0.000
2: C1-N2-C3-C4 61°; N2-C3-C4-C5 37°; C3-C4-C5-C6 -179°; C4-C5-C6-C7 -84°; C10-C11-O12-C13 175°; N2 on C3 equatorial; C4 on C3 axial; O12 on C11 axial; C19 on C18 equatorial, 0.064
3: C1-N2-C3-C4 82°; N2-C3-C4-C5 -54°; C3-C4-C5-C6 -175°; C4-C5-C6-C7 -84°; C10-C11-O12-C13 134°; N2 on C3 axial; C4 on C3 equatorial; O12 on C11 equatorial; C19 on C18 axial, 0.067
4: C1-N2-C3-C4 66°; N2-C3-C4-C5 43°; C3-C4-C5-C6 69°; C4-C5-C6-C7 -98°; C10-C11-O12-C13 171°; N2 on C3 axial; C4 on C3 equatorial; O12 on C11 equatorial; C19 on C18 axial, 0.070
5: C1-N2-C3-C4 90°; N2-C3-C4-C5 -65°; C3-C4-C5-C6 -178°; C4-C5-C6-C7 -84°; C10-C11-O12-C13 67°; N2 on C3 equatorial; C4 on C3 axial; O12 on C11 axial; C19 on C18 equatorial, 0.098

### CN[C@]1(CC[C@@H]2CS2)CC[C@@H](OC(F)(F)F)C[C@H]1C

1: C1-N2-C3-C4 -174°; N2-C3-C4-C5 -69°; C3-C4-C5-C6 179°; C4-C5-C6-C7 152°; C10-C11-O12-C13 -172°; N2 on C3 equatorial; C4 on C3 axial; O12 on C11 equatorial; C19 on C18 equatorial, 0.000
2: C1-N2-C3-C4 60°; N2-C3-C4-C5 38°; C3-C4-C5-C6 -175°; C4-C5-C6-C7 152°; C10-C11-O12-C13 -104°; N2 on C3 equatorial; C4 on C3 axial; O12 on C11 equatorial; C19 on C18 equatorial, 0.021
3: C1-N2-C3-C4 -30°; N2-C3-C4-C5 -67°; C3-C4-C5-C6 170°; C4-C5-C6-C7 152°; C10-C11-O12-C13 -135°; N2 on C3 equatorial; C4 on C3 axial; O12 on C11 equatorial; C19 on C18 equatorial, 0.031
4: C1-N2-C3-C4 94°; N2-C3-C4-C5 -62°; C3-C4-C5-C6 -174°; C4-C5-C6-C7 152°; C10-C11-O12-C13 -105°; N2 on C3 equatorial; C4 on C3 axial; O12 on C11 equatorial; C19 on C18 equatorial, 0.060
5: C1-N2-C3-C4 -173°; N2-C3-C4-C5 -64°; C3-C4-C5-C6 -179°; C4-C5-C6-C7 154°; C10-C11-O12-C13 41°; N2 on C3 equatorial; C4 on C3 axial; O12 on C11 equatorial; C19 on C18 equatorial, 0.083

### CN[C@]1(CCO)[C@H](F)CC[C@H]2CCNC[C@H]21

1: C1-N2-C3-C4 -52°; N2-C3-C4-C5 -49°; C3-C4-C5-O6 168°; C4-C5-O6-H25 173°; N2 on C3 axial; C4 on C3 equatorial; F8 on C7 equatorial; C12 on C11 equatorial; C15 on C16 axial; C10 on C11 axial; C3 on C16 equatorial, 0.000
2: C1-N2-C3-C4 -74°; N2-C3-C4-C5 -51°; C3-C4-C5-O6 62°; C4-C5-O6-H25 -52°; N2 on C3 axial; C4 on C3 equatorial; F8 on C7 equatorial; C12 on C11 equatorial; C15 on C16 axial; C10 on C11 axial; C3 on C16 equatorial; hydrogen bond O6-H···N2 1.97 Å, 0.024
3: C1-N2-C3-C4 61°; N2-C3-C4-C5 56°; C3-C4-C5-O6 -175°; C4-C5-O6-H25 -60°; N2 on C3 axial; C4 on C3 equatorial; F8 on C7 equatorial; C12 on C11 equatorial; C15 on C16 axial; C10 on C11 axial; C3 on C16 equatorial, 0.074
4: C1-N2-C3-C4 -57°; N2-C3-C4-C5 -147°; C3-C4-C5-O6 -179°; C4-C5-O6-H25 63°; N2 on C3 axial; C4 on C3 equatorial; F8 on C7 equatorial; C12 on C11 equatorial; C15 on C16 axial; C10 on C11 axial; C3 on C16 equatorial, 0.108
5: C1-N2-C3-C4 -83°; N2-C3-C4-C5 52°; C3-C4-C5-O6 59°; C4-C5-O6-H25 63°; N2 on C3 axial; C4 on C3 equatorial; F8 on C7 equatorial; C12 on C11 equatorial; C15 on C16 axial; C10 on C11 axial; C3 on C16 equatorial, 0.114

### CN[C@]1(CCO)[C@H]2CNCC[C@H]2CC[C@H]1F

1: C1-N2-C3-C4 -50°; N2-C3-C4-C5 -44°; C3-C4-C5-O6 -117°; C4-C5-O6-H25 66°; N2 on C3 equatorial; C4 on C3 axial; C8 on C7 equatorial; C11 on C12 axial; F16 on C15 equatorial; C3 on C7 axial; C13 on C12 equatorial; hydrogen bond O6-H···N9 1.86 Å, 0.000
2: C1-N2-C3-C4 -74°; N2-C3-C4-C5 -44°; C3-C4-C5-O6 64°; C4-C5-O6-H25 -57°; N2 on C3 equatorial; C4 on C3 axial; C8 on C7 equatorial; C11 on C12 axial; F16 on C15 equatorial; C3 on C7 axial; C13 on C12 equatorial; hydrogen bond O6-H···N2 2.00 Å, 0.079
3: C1-N2-C3-C4 31°; N2-C3-C4-C5 61°; C3-C4-C5-O6 88°; C4-C5-O6-H25 -79°; N2 on C3 equatorial; C4 on C3 axial; C8 on C7 equatorial; C11 on C12 axial; F16 on C15 equatorial; C3 on C7 axial; C13 on C12 equatorial, 0.103
4: C1-N2-C3-C4 -165°; N2-C3-C4-C5 -35°; C3-C4-C5-O6 -175°; C4-C5-O6-H25 -172°; N2 on C3 equatorial; C4 on C3 axial; C8 on C7 equatorial; C11 on C12 axial; F16 on C15 equatorial; C3 on C7 axial; C13 on C12 equatorial, 0.217